**Effects of one substituent (computed, gas phase, 298.15 K, machine-learned potential, ±0.5 kcal/mol)**

Bond dissociation enthalpy

| substituent | molecule | product | bond dissociation enthalpy (kcal/mol) |
| --- | --- | --- | --- |
| acetyl | CCC(CC(C)=O)(OC)OC | CC[C](CC(C)=O)OC + C[O] | 88.6 |
| 2-oxopropyl | CCC(CCC(C)=O)(OC)OC | CC[C](CCC(C)=O)OC + C[O] | 89.7 |
| dihydroxyboryl | CCC(CB(O)O)(OC)OC | CC[C](CB(O)O)OC + C[O] | 89.9 |
| phenyl | CCC(Cc1ccccc1)(OC)OC | CC[C](Cc1ccccc1)OC + C[O] | 90.0 |
| H | CCC(C)(OC)OC | CC[C](C)OC + C[O] | 90.0 |
| 2-hydroxyethyl | CCC(CCCO)(OC)OC | CC[C](CCCO)OC + C[O] | 90.1 |
| oxiranyl | CCC(CC1CO1)(OC)OC | CC[C](CC1CO1)OC + C[O] | 90.1 |
| 2-thienyl | CCC(Cc1cccs1)(OC)OC | CC[C](Cc1cccs1)OC + C[O] | 90.5 |

| substituent | molecule | product | bond dissociation enthalpy (kcal/mol) |
| --- | --- | --- | --- |
| dimethylamino | CN(C)c1cc(C(C)(C)C)[nH]n1 | CN(C)c1[c]c(C(C)(C)C)[nH]n1 + [H] | 119.4 |
| phenyl | CC(C)(C)c1cc(-c2ccccc2)n[nH]1 | CC(C)(C)c1[c]c(-c2ccccc2)n[nH]1 + [H] | 119.5 |
| isopropyl | CC(C)c1cc(C(C)(C)C)[nH]n1 | CC(C)c1[c]c(C(C)(C)C)[nH]n1 + [H] | 119.5 |
| benzyl | CC(C)(C)c1cc(Cc2ccccc2)n[nH]1 | CC(C)(C)c1[c]c(Cc2ccccc2)n[nH]1 + [H] | 120.1 |
| acetoxy | CC(=O)Oc1cc(C(C)(C)C)[nH]n1 | CC(=O)Oc1[c]c(C(C)(C)C)[nH]n1 + [H] | 120.7 |
| ethynyl | C#Cc1cc(C(C)(C)C)[nH]n1 | C#Cc1[c]c(C(C)(C)C)[nH]n1 + [H] | 120.9 |
| hydroxy | CC(C)(C)c1cc(O)n[nH]1 | CC(C)(C)c1[c]c(O)n[nH]1 + [H] | 121.3 |
| nitro | CC(C)(C)c1cc([N+](=O)[O-])n[nH]1 | CC(C)(C)c1[c]c([N+](=O)[O-])n[nH]1 + [H] | 122.5 |

Deprotonation enthalpy

| substituent | molecule | product | deprotonation enthalpy (kcal/mol) |
| --- | --- | --- | --- |
| nitro | O=CCNC[N+](=O)[O-] | O=CCN[CH-][N+](=O)[O-] | 350.2 |
| formyl | O=CCNCC=O | O=C[CH-]NCC=O | 353.0 |
| acetyl | CC(=O)CNCC=O | CC(=O)[CH-]NCC=O | 354.7 |
| carboxy | O=CCNCC(=O)O | O=CCN[CH-]C(=O)O | 359.0 |
| methoxycarbonyl | COC(=O)CNCC=O | COC(=O)[CH-]NCC=O | 362.6 |
| methylsulfonyl | CS(=O)(=O)CNCC=O | CS(=O)(=O)[CH-]NCC=O | 364.9 |
| cyano | N#CCNCC=O | N#C[CH-]NCC=O | 366.0 |
| carbamoyl | NC(=O)CNCC=O | NC(=O)[CH-]NCC=O | 369.1 |